Calculated positions (Å), relaxed positions (Å), forces (eV/Å, ±0.009) and work on the way back, half of force times distance (eV), a distorted molecule. Atoms in the order of the SMILES, hydrogens last

## C#CCC[C@@H](CC=O)Oc1ccccc1

C1: at (2.531, -2.757, 1.021); relaxed (2.537, -2.711, 0.986); force (0.089, -0.592, -0.205); work (-0.010)
C2: at (2.607, -1.584, 1.190); relaxed (2.563, -1.532, 1.236); force (-0.759, 4.482, 0.855); work (0.153)
C3: at (2.518, -0.039, 1.505); relaxed (2.552, -0.103, 1.543); force (2.782, -3.496, 1.734); work (0.192)
C4: at (1.218, 0.383, 2.106); relaxed (1.197, 0.372, 2.073); force (-1.207, 0.956, 0.245); work (0.003)
C5: at (0.104, 0.178, 1.084); relaxed (0.073, 0.161, 1.080); force (-0.293, -2.879, 0.448); work (0.028)
C6: at (-1.230, 0.605, 1.596); relaxed (-1.270, 0.613, 1.634); force (-1.058, 0.171, 2.392); work (0.067)
C7: at (-1.890, -0.283, 2.663); relaxed (-1.888, -0.345, 2.611); force (3.777, -5.991, -1.270); work (0.223)
O8: at (-1.403, -1.480, 2.924); relaxed (-1.427, -1.426, 2.892); force (-2.186, 5.361, -0.688); work (0.182)
O9: at (0.438, 0.885, -0.052); relaxed (0.403, 0.937, -0.070); force (0.287, 0.867, -1.102); work (0.027)
C10: at (-0.178, 0.576, -1.218); relaxed (-0.217, 0.649, -1.249); force (-0.132, 1.871, -2.453); work (0.109)
C11: at (-1.086, -0.434, -1.470); relaxed (-1.094, -0.414, -1.450); force (1.082, -0.006, 1.539); work (0.011)
C12: at (-1.621, -0.659, -2.724); relaxed (-1.655, -0.610, -2.713); force (-1.121, -0.468, 0.015); work (0.008)
C13: at (-1.353, 0.233, -3.697); relaxed (-1.354, 0.238, -3.767); force (0.479, 0.224, -3.000); work (0.105)
C14: at (-0.409, 1.291, -3.499); relaxed (-0.476, 1.300, -3.556); force (-2.324, -0.275, -4.096); work (0.193)
C15: at (0.117, 1.518, -2.325); relaxed (0.088, 1.508, -2.308); force (0.344, -2.127, 4.478); work (0.044)
H16: at (2.536, -3.754, 0.776); relaxed (2.524, -3.749, 0.765); force (-0.024, -1.476, -0.229); work (-0.002)
H17: at (2.793, 0.455, 0.599); relaxed (2.802, 0.457, 0.642); force (0.042, 0.602, -0.345); work (-0.007)
H18: at (3.369, 0.050, 2.290); relaxed (3.324, 0.111, 2.281); force (-1.282, 0.367, -1.377); work (0.046)
H19: at (0.927, -0.217, 3.009); relaxed (0.948, -0.167, 2.987); force (0.529, 0.646, -0.702); work (0.029)
H20: at (1.248, 1.514, 2.355); relaxed (1.262, 1.437, 2.308); force (0.018, -1.784, -0.227); work (0.074)
H21: at (0.029, -0.941, 0.791); relaxed (0.037, -0.897, 0.818); force (0.361, 1.541, 0.793); work (0.046)
H22: at (-1.174, 1.559, 2.126); relaxed (-1.179, 1.591, 2.115); force (0.226, 0.434, -0.308); work (0.008)
H23: at (-1.957, 0.743, 0.821); relaxed (-1.992, 0.748, 0.822); force (-0.435, 0.034, -0.588); work (0.007)
H24: at (-2.843, -0.021, 3.042); relaxed (-2.832, -0.005, 3.071); force (-0.921, 0.512, 0.704); work (0.009)
H25: at (-1.299, -1.092, -0.669); relaxed (-1.344, -1.095, -0.652); force (-0.379, -0.694, 0.548); work (0.014)
H26: at (-2.329, -1.485, -2.901); relaxed (-2.332, -1.438, -2.860); force (0.550, 0.481, 0.220); work (0.015)
H27: at (-1.754, 0.029, -4.740); relaxed (-1.795, 0.078, -4.740); force (0.504, 0.548, 1.454); work (0.003)
H28: at (-0.236, 1.949, -4.383); relaxed (-0.228, 1.969, -4.367); force (0.048, -0.503, 0.982); work (0.003)
H29: at (0.766, 2.300, -2.099); relaxed (0.772, 2.325, -2.128); force (1.005, 1.193, 0.183); work (0.015)

Sum of the work: 1.598 eV. Energy above the relaxed shape: 1.664 eV